# Computed heats of reaction (isolated molecules, 298.15 K, machine-learned potential, ±3 kJ/mol)

reaction                                                                 heat of reaction (kJ/mol)
CC(C)(CF)Cc1ccccc1 + ClCl = CC(C)(CF)Cc1cccc(Cl)c1 + Cl                  -124
CC(C)(CF)Cc1ccccc1 + O[N+](=O)[O-] = CC(C)(CF)Cc1ccccc1[N+](=O)[O-] + O  -118
CC(C)(C)COC(=S)CC(N)=O + ClCl = CC(C)(CCl)COC(=S)CC(N)=O + Cl            -121
CC(C)(C)COC(=S)CC(N)=O + C = CC(C)(C)COC=S + CCC(N)=O                    34
COC(=O)c1cc(SC)[nH]n1 + ClCl = COC(=O)c1n[nH]c(SC)c1Cl + Cl              -102
COC(=O)c1cc(SC)[nH]n1 + O = CO + CSc1cc(C(=O)O)n[nH]1                    19